Computed effects of one substituent (gas phase, 298.15 K, machine-learned potential, ±0.5 kcal/mol)

Bond dissociation enthalpy:

{"substituent": "H", "molecule": "CSCNC(=O)c1ccccc1", "product": "CSCNC(=O)c1cc[c]cc1 + [H]", "bond_dissociation_enthalpy_kcal_per_mol": 112.9}
{"substituent": "nitro", "molecule": "CSC(NC(=O)c1ccccc1)[N+](=O)[O-]", "product": "CSC(NC(=O)c1cc[c]cc1)[N+](=O)[O-] + [H]", "bond_dissociation_enthalpy_kcal_per_mol": 113.0}
{"substituent": "fluoro", "molecule": "CSC(F)NC(=O)c1ccccc1", "product": "CSC(F)NC(=O)c1cc[c]cc1 + [H]", "bond_dissociation_enthalpy_kcal_per_mol": 113.0}
{"substituent": "hydroxy", "molecule": "CSC(O)NC(=O)c1ccccc1", "product": "CSC(O)NC(=O)c1cc[c]cc1 + [H]", "bond_dissociation_enthalpy_kcal_per_mol": 113.0}
{"substituent": "formyl", "molecule": "CSC(C=O)NC(=O)c1ccccc1", "product": "CSC(C=O)NC(=O)c1cc[c]cc1 + [H]", "bond_dissociation_enthalpy_kcal_per_mol": 112.9}
{"substituent": "acetoxy", "molecule": "CSC(NC(=O)c1ccccc1)OC(C)=O", "product": "CSC(NC(=O)c1cc[c]cc1)OC(C)=O + [H]", "bond_dissociation_enthalpy_kcal_per_mol": 112.9}
{"substituent": "mercapto", "molecule": "CSC(S)NC(=O)c1ccccc1", "product": "CSC(S)NC(=O)c1cc[c]cc1 + [H]", "bond_dissociation_enthalpy_kcal_per_mol": 112.9}
{"substituent": "methylthio", "molecule": "CSC(NC(=O)c1ccccc1)SC", "product": "CSC(NC(=O)c1cc[c]cc1)SC + [H]", "bond_dissociation_enthalpy_kcal_per_mol": 112.9}
{"substituent": "amino", "molecule": "CSC(N)NC(=O)c1ccccc1", "product": "CSC(N)NC(=O)c1cc[c]cc1 + [H]", "bond_dissociation_enthalpy_kcal_per_mol": 112.9}
{"substituent": "hydroxymethyl", "molecule": "CSC(CO)NC(=O)c1ccccc1", "product": "CSC(CO)NC(=O)c1cc[c]cc1 + [H]", "bond_dissociation_enthalpy_kcal_per_mol": 112.9}
{"substituent": "isopropyl", "molecule": "CSC(NC(=O)c1ccccc1)C(C)C", "product": "CSC(NC(=O)c1cc[c]cc1)C(C)C + [H]", "bond_dissociation_enthalpy_kcal_per_mol": 112.9}
{"substituent": "methoxy", "molecule": "COC(NC(=O)c1ccccc1)SC", "product": "COC(NC(=O)c1cc[c]cc1)SC + [H]", "bond_dissociation_enthalpy_kcal_per_mol": 112.9}
{"substituent": "trifluoromethyl", "molecule": "CSC(NC(=O)c1ccccc1)C(F)(F)F", "product": "CSC(NC(=O)c1cc[c]cc1)C(F)(F)F + [H]", "bond_dissociation_enthalpy_kcal_per_mol": 113.0}
{"substituent": "methylsulfonyl", "molecule": "CSC(NC(=O)c1ccccc1)S(C)(=O)=O", "product": "CSC(NC(=O)c1cc[c]cc1)S(C)(=O)=O + [H]", "bond_dissociation_enthalpy_kcal_per_mol": 113.0}
{"substituent": "carbamoyl", "molecule": "CSC(NC(=O)c1ccccc1)C(N)=O", "product": "CSC(NC(=O)c1cc[c]cc1)C(N)=O + [H]", "bond_dissociation_enthalpy_kcal_per_mol": 112.8}
{"substituent": "ethyl", "molecule": "CCC(NC(=O)c1ccccc1)SC", "product": "CCC(NC(=O)c1cc[c]cc1)SC + [H]", "bond_dissociation_enthalpy_kcal_per_mol": 113.0}
{"substituent": "acetyl", "molecule": "CSC(NC(=O)c1ccccc1)C(C)=O", "product": "CSC(NC(=O)c1cc[c]cc1)C(C)=O + [H]", "bond_dissociation_enthalpy_kcal_per_mol": 112.9}
{"substituent": "chloro", "molecule": "CSC(Cl)NC(=O)c1ccccc1", "product": "CSC(Cl)NC(=O)c1cc[c]cc1 + [H]", "bond_dissociation_enthalpy_kcal_per_mol": 113.0}
{"substituent": "bromo", "molecule": "CSC(Br)NC(=O)c1ccccc1", "product": "CSC(Br)NC(=O)c1cc[c]cc1 + [H]", "bond_dissociation_enthalpy_kcal_per_mol": 113.0}
{"substituent": "carboxy", "molecule": "CSC(NC(=O)c1ccccc1)C(=O)O", "product": "CSC(NC(=O)c1cc[c]cc1)C(=O)O + [H]", "bond_dissociation_enthalpy_kcal_per_mol": 113.2}
{"substituent": "acetamido", "molecule": "CSC(NC(C)=O)NC(=O)c1ccccc1", "product": "CSC(NC(C)=O)NC(=O)c1cc[c]cc1 + [H]", "bond_dissociation_enthalpy_kcal_per_mol": 112.8}
{"substituent": "aminomethyl", "molecule": "CSC(CN)NC(=O)c1ccccc1", "product": "CSC(CN)NC(=O)c1cc[c]cc1 + [H]", "bond_dissociation_enthalpy_kcal_per_mol": 112.8}
{"substituent": "vinyl", "molecule": "C=CC(NC(=O)c1ccccc1)SC", "product": "C=CC(NC(=O)c1cc[c]cc1)SC + [H]", "bond_dissociation_enthalpy_kcal_per_mol": 113.0}
{"substituent": "cyano", "molecule": "CSC(C#N)NC(=O)c1ccccc1", "product": "CSC(C#N)NC(=O)c1cc[c]cc1 + [H]", "bond_dissociation_enthalpy_kcal_per_mol": 113.1}
{"substituent": "methoxycarbonyl", "molecule": "COC(=O)C(NC(=O)c1ccccc1)SC", "product": "COC(=O)C(NC(=O)c1cc[c]cc1)SC + [H]", "bond_dissociation_enthalpy_kcal_per_mol": 113.2}
{"substituent": "dimethylamino", "molecule": "CSC(NC(=O)c1ccccc1)N(C)C", "product": "CSC(NC(=O)c1cc[c]cc1)N(C)C + [H]", "bond_dissociation_enthalpy_kcal_per_mol": 112.9}
{"substituent": "methyl", "molecule": "CSC(C)NC(=O)c1ccccc1", "product": "CSC(C)NC(=O)c1cc[c]cc1 + [H]", "bond_dissociation_enthalpy_kcal_per_mol": 112.9}
{"substituent": "cyclopropyl", "molecule": "CSC(NC(=O)c1ccccc1)C1CC1", "product": "CSC(NC(=O)c1cc[c]cc1)C1CC1 + [H]", "bond_dissociation_enthalpy_kcal_per_mol": 112.8}
{"substituent": "ethynyl", "molecule": "C#CC(NC(=O)c1ccccc1)SC", "product": "C#CC(NC(=O)c1cc[c]cc1)SC + [H]", "bond_dissociation_enthalpy_kcal_per_mol": 112.9}
{"substituent": "phenyl", "molecule": "CSC(NC(=O)c1ccccc1)c1ccccc1", "product": "CSC(NC(=O)c1cc[c]cc1)c1ccccc1 + [H]", "bond_dissociation_enthalpy_kcal_per_mol": 112.8}
{"substituent": "tert-butyl", "molecule": "CSC(NC(=O)c1ccccc1)C(C)(C)C", "product": "CSC(NC(=O)c1cc[c]cc1)C(C)(C)C + [H]", "bond_dissociation_enthalpy_kcal_per_mol": 112.9}

Deprotonation enthalpy:

{"substituent": "dimethylamino", "molecule": "C=CC(CC(C)=O)OC(=O)CN(C)C", "product": "C=CC(CC(C)=O)OC(=O)[CH-]N(C)C", "deprotonation_enthalpy_kcal_per_mol": 360.4}
{"substituent": "allyl", "molecule": "C=CCCC(=O)OC(C=C)CC(C)=O", "product": "C=CC[CH-]C(=O)OC(C=C)CC(C)=O", "deprotonation_enthalpy_kcal_per_mol": 359.0}
{"substituent": "silyl", "molecule": "C=CC(CC(C)=O)OC(=O)C[SiH3]", "product": "C=CC(CC(C)=O)OC(=O)[CH-][SiH3]", "deprotonation_enthalpy_kcal_per_mol": 347.9}
{"substituent": "formyl", "molecule": "C=CC(CC(C)=O)OC(=O)CC=O", "product": "C=CC(CC(C)=O)OC(=O)[CH-]C=O", "deprotonation_enthalpy_kcal_per_mol": 332.6}
{"substituent": "H", "molecule": "C=CC(CC(C)=O)OC(C)=O", "product": "C=CC(CC(C)=O)OC([CH2-])=O", "deprotonation_enthalpy_kcal_per_mol": 361.9}
{"substituent": "2-hydroxyethyl", "molecule": "C=CC(CC(C)=O)OC(=O)CCCO", "product": "C=CC(CC(C)=O)OC(=O)[CH-]CCO", "deprotonation_enthalpy_kcal_per_mol": 351.6}

Proton affinity:

{"substituent": "amino", "molecule": "CC(=O)CNC(=O)CN", "product": "CC(=O)CNC(=[OH+])CN", "proton_affinity_kcal_per_mol": 222.7}
{"substituent": "methoxycarbonyl", "molecule": "COC(=O)CC(=O)NCC(C)=O", "product": "COC(=O)CC(=[OH+])NCC(C)=O", "proton_affinity_kcal_per_mol": 219.5}
{"substituent": "fluoro", "molecule": "CC(=O)CNC(=O)CF", "product": "CC(=O)CNC(=[OH+])CF", "proton_affinity_kcal_per_mol": 207.3}
{"substituent": "cyano", "molecule": "CC(=O)CNC(=O)CC#N", "product": "CC(=O)CNC(=[OH+])CC#N", "proton_affinity_kcal_per_mol": 202.9}
{"substituent": "aminomethyl", "molecule": "CC(=O)CNC(=O)CCN", "product": "CC(=O)CNC(=[OH+])CCN", "proton_affinity_kcal_per_mol": 230.9}
{"substituent": "vinyl", "molecule": "C=CCC(=O)NCC(C)=O", "product": "C=CCC(=[OH+])NCC(C)=O", "proton_affinity_kcal_per_mol": 218.4}
{"substituent": "isopropyl", "molecule": "CC(=O)CNC(=O)CC(C)C", "product": "CC(=O)CNC(=[OH+])CC(C)C", "proton_affinity_kcal_per_mol": 218.0}
{"substituent": "4-methoxyphenyl", "molecule": "COc1ccc(CC(=O)NCC(C)=O)cc1", "product": "COc1ccc(CC(=[OH+])NCC(C)=O)cc1", "proton_affinity_kcal_per_mol": 220.9}
{"substituent": "carbamoyl", "molecule": "CC(=O)CNC(=O)CC(N)=O", "product": "CC(=O)CNC(=[OH+])CC(N)=O", "proton_affinity_kcal_per_mol": 223.1}
{"substituent": "hydroxymethyl", "molecule": "CC(=O)CNC(=O)CCO", "product": "CC(=O)CNC(=[OH+])CCO", "proton_affinity_kcal_per_mol": 219.3}
{"substituent": "acetoxy", "molecule": "CC(=O)CNC(=O)COC(C)=O", "product": "CC(=O)CNC(=[OH+])COC(C)=O", "proton_affinity_kcal_per_mol": 215.5}
{"substituent": "methylsulfonyl", "molecule": "CC(=O)CNC(=O)CS(C)(=O)=O", "product": "CC(=O)CNC(=[OH+])CS(C)(=O)=O", "proton_affinity_kcal_per_mol": 211.3}
{"substituent": "acetyl", "molecule": "CC(=O)CNC(=O)CC(C)=O", "product": "CC(=O)CNC(=[OH+])CC(C)=O", "proton_affinity_kcal_per_mol": 220.2}
{"substituent": "trifluoromethoxy", "molecule": "CC(=O)CNC(=O)COC(F)(F)F", "product": "CC(=O)CNC(=[OH+])COC(F)(F)F", "proton_affinity_kcal_per_mol": 209.0}
{"substituent": "dimethylamino", "molecule": "CC(=O)CNC(=O)CN(C)C", "product": "CC(=O)CNC(=[OH+])CN(C)C", "proton_affinity_kcal_per_mol": 224.3}
{"substituent": "trifluoromethyl", "molecule": "CC(=O)CNC(=O)CC(F)(F)F", "product": "CC(=O)CNC(=[OH+])CC(F)(F)F", "proton_affinity_kcal_per_mol": 208.5}
{"substituent": "bromo", "molecule": "CC(=O)CNC(=O)CBr", "product": "CC(=O)CNC(=[OH+])CBr", "proton_affinity_kcal_per_mol": 209.7}
{"substituent": "acetamido", "molecule": "CC(=O)CNC(=O)CNC(C)=O", "product": "CC(=O)CNC(=[OH+])CNC(C)=O", "proton_affinity_kcal_per_mol": 221.7}
{"substituent": "methylthio", "molecule": "CSCC(=O)NCC(C)=O", "product": "CSCC(=[OH+])NCC(C)=O", "proton_affinity_kcal_per_mol": 215.8}
{"substituent": "hydroxy", "molecule": "CC(=O)CNC(=O)CO", "product": "CC(=O)CNC(=[OH+])CO", "proton_affinity_kcal_per_mol": 215.5}
{"substituent": "mercapto", "molecule": "CC(=O)CNC(=O)CS", "product": "CC(=O)CNC(=[OH+])CS", "proton_affinity_kcal_per_mol": 210.1}
{"substituent": "phenyl", "molecule": "CC(=O)CNC(=O)Cc1ccccc1", "product": "CC(=O)CNC(=[OH+])Cc1ccccc1", "proton_affinity_kcal_per_mol": 220.4}
{"substituent": "methoxy", "molecule": "COCC(=O)NCC(C)=O", "product": "COCC(=[OH+])NCC(C)=O", "proton_affinity_kcal_per_mol": 218.0}
{"substituent": "ethyl", "molecule": "CCCC(=O)NCC(C)=O", "product": "CCCC(=[OH+])NCC(C)=O", "proton_affinity_kcal_per_mol": 217.1}
{"substituent": "nitro", "molecule": "CC(=O)CNC(=O)C[N+](=O)[O-]", "product": "CC(=O)CNC(=[OH+])C[N+](=O)[O-]", "proton_affinity_kcal_per_mol": 206.0}
{"substituent": "H", "molecule": "CC(=O)CNC(C)=O", "product": "CC(=O)CNC(C)=[OH+]", "proton_affinity_kcal_per_mol": 214.7}
{"substituent": "cyclopropyl", "molecule": "CC(=O)CNC(=O)CC1CC1", "product": "CC(=O)CNC(=[OH+])CC1CC1", "proton_affinity_kcal_per_mol": 218.6}
{"substituent": "carboxy", "molecule": "CC(=O)CNC(=O)CC(=O)O", "product": "CC(=O)CNC(=[OH+])CC(=O)O", "proton_affinity_kcal_per_mol": 214.9}
{"substituent": "methyl", "molecule": "CCC(=O)NCC(C)=O", "product": "CCC(=[OH+])NCC(C)=O", "proton_affinity_kcal_per_mol": 216.1}
{"substituent": "chloro", "molecule": "CC(=O)CNC(=O)CCl", "product": "CC(=O)CNC(=[OH+])CCl", "proton_affinity_kcal_per_mol": 208.9}
{"substituent": "formyl", "molecule": "CC(=O)CNC(=O)CC=O", "product": "CC(=O)CNC(=[OH+])CC=O", "proton_affinity_kcal_per_mol": 217.3}
{"substituent": "ethynyl", "molecule": "C#CCC(=O)NCC(C)=O", "product": "C#CCC(=[OH+])NCC(C)=O", "proton_affinity_kcal_per_mol": 213.6}
{"substituent": "benzyl", "molecule": "CC(=O)CNC(=O)CCc1ccccc1", "product": "CC(=O)CNC(=[OH+])CCc1ccccc1", "proton_affinity_kcal_per_mol": 221.1}
{"substituent": "tert-butyl", "molecule": "CC(=O)CNC(=O)CC(C)(C)C", "product": "CC(=O)CNC(=[OH+])CC(C)(C)C", "proton_affinity_kcal_per_mol": 219.2}